Isomers, calculated (isolated molecules, 298.15 K)

C7H8O2S2 (±0.5 kcal/mol)

isomer                           ΔH relative to the lowest isomer listed (kcal/mol)
C[S@@](=O)[C@@H]1O[C@H]1c1cccs1  43.6
C[S@@](=O)C(=O)Cc1cccs1          18.0
O=C(Cc1cccs1)[C@@H](O)S          0.0

C3H9NO2S2 (±0.18 kcal/mol)

isomer                   ΔH relative to the lowest isomer listed (kcal/mol)
C[S@@](=O)[C@](N)(O)CS   1.1
C[S@@](=O)[C@@](N)(O)CS  0.0

C7H15NO (±0.19 kcal/mol)

isomer                   ΔH relative to the lowest isomer listed (kcal/mol)
CCC[C@@H](CN)[C@@H]1CO1  0.6
CCC[C@@H](CN)[C@H]1CO1   0.0

C9H15F3O2 (±0.2 kcal/mol)

isomer                            ΔH relative to the lowest isomer listed (kcal/mol)
CCO[C@@H]1CCC[C@@H](OC(F)(F)F)C1  0.0
CCO[C@@H]1CCC[C@H](OC(F)(F)F)C1   0.8

C8H9F3O2 (±0.2 kcal/mol)

isomer                      ΔH relative to the lowest isomer listed (kcal/mol)
CC(=O)CCC(=O)/C=C\C(F)(F)F  4.6
CC(=O)CCC(=O)/C=C/C(F)(F)F  0.0

C11H16S (±0.5 kcal/mol)

isomer              ΔH relative to the lowest isomer listed (kcal/mol)
CCc1cccc(CCSC)c1    3.1
CC(C)(S)CCc1ccccc1  0.0
SCCCCCc1ccccc1      4.1

C7H9BrO2 (±0.5 kcal/mol)

isomer                  ΔH relative to the lowest isomer listed (kcal/mol)
CC#C[C@@H](O)CC(=O)CBr  14.9
CC#CC[C@@H](Br)OC(C)=O  0.0

C10H10O2 (±0.5 kcal/mol)

isomer                     ΔH relative to the lowest isomer listed (kcal/mol)
COc1ccc(C#CCO)cc1          57.0
C=CCC(=O)c1cccc(O)c1       18.5
C#Cc1cc(CO)cc(OC)c1        56.9
CC(=O)c1cccc(C(C)=O)c1     0.0
C#CC/C=C/[C@@H](O)c1ccco1  77.7
O/C=C/C=C/C=C/c1ccco1      48.5
C#CCOc1cccc(CO)c1          61.7
CC(=O)C(=O)Cc1ccccc1       8.9